# Tautomers, computed (gas phase, 298.15 K, from a machine-learned potential, ±0.02 eV)

tautomer A: tautomer B | ΔH (A to B) (eV) | ΔG (A to B) (eV)
CCN(C)C(O)=C=[N+]([O-])O: CCN(C)C(=O)C[N+](=O)[O-] | -2.485 | -2.479
CCN(C)C(O)=C[N+](=O)[O-]: CCN(C)C(=O)C[N+](=O)[O-] | -0.223 | -0.254
CCN(C)C(=O)C=[N+]([O-])O: CCN(C)C(=O)C[N+](=O)[O-] | -0.177 | -0.199
C=C(O)OOC(=O)CCCO: CC(=O)OOC(=O)CCCO | -1.085 | -1.115
CC(=O)OOC(O)=CCCO: CC(=O)OOC(=O)CCCO | -1.006 | -0.970
CC(C)N1CCC(=C(N)O)CC1: CC(C)N1CCC(C(N)=O)CC1 | -1.039 | -1.038
CC(C)N1CCC(C(=N)O)CC1: CC(C)N1CCC(C(N)=O)CC1 | -0.508 | -0.532
N=C(O)c1coc(Br)n1: NC(=O)c1coc(Br)n1 | -0.544 | -0.560